Enthalpies of isomers (computed, gas phase, 298.15 K, from a machine-learned potential, ±2 kJ/mol)

**C9H13F2NO**

isomer	relative enthalpy (kJ/mol)
C#CN(O)[C@@H]1CC[C@@H](C(F)F)CC1	317
C=C[C@@H](C[C@@H](C=C)C(F)F)C(N)=O	48
CC(C)(c1ccc[nH]1)[C@H](O)C(F)F	0

**C5H7F3O3S**

isomer	relative enthalpy (kJ/mol)
COC(=O)CSCOC(F)(F)F	14
CSCOC(=O)[C@H](O)C(F)(F)F	11
CS[C@H](O)C(=O)OCC(F)(F)F	7
CSCOC(=O)OCC(F)(F)F	0